Calculated vibrations of OB(O)[C@H]1CC[C@H]2SCC[C@@H]2N1, C7H14BNO2S (isolated molecules, harmonic)

Frequencies (harmonic, cm-1): 42, 73, 85, 144, 184, 249, 281, 334, 362, 375, 420, 443, 489, 498, 514, 528, 545, 622, 664, 696, 775, 811, 834, 846, 876, 896, 972, 980, 988, 1006, 1012, 1031, 1055, 1085, 1096, 1130, 1137, 1175, 1193, 1199, 1240, 1250, 1270, 1292, 1305, 1316, 1336, 1363, 1368, 1390, 1402, 1407, 1422, 1480, 1493, 1495, 1502, 1508, 2915, 2999, 3022, 3028, 3043, 3050, 3069, 3074, 3088, 3100, 3130, 3508, 3850, 3887
Zero-point energy: 6.028 eV
Entropy at 298.15 K (vibrations below 60 cm^-1 counted as 60): 439.8 J/(mol K)
Rotational constants (GHz): 1.406, 0.558, 0.494